Calculated forces (kJ/mol/nm, ±9) and positions (nm), a distorted molecule. Atoms in the order of the SMILES, hydrogens last

NC(=O)/C=C(\O)CC(N)=O

Energy above the relaxed shape: 400.4 kJ/mol

atom,Fx (kJ/mol/nm),Fy (kJ/mol/nm),Fz (kJ/mol/nm),x (nm),y (nm),z (nm)
N1,-12867,241,16114,-0.1088,-0.3195,-0.0565
C2,1781,237,1059,-0.1128,-0.2013,0.0038
O3,-1105,1375,840,-0.1574,-0.1962,0.1185
C4,695,-3724,-4944,-0.0373,-0.0907,-0.0521
C5,5116,3365,-4258,-0.0480,0.0321,-0.0067
O6,-3425,-2127,3783,-0.0989,0.0692,0.1014
C7,-3238,-1826,-2386,0.0351,0.1532,-0.0770
C8,-2937,-1810,566,0.1565,0.2074,-0.0084
N9,-990,31,-1703,0.1394,0.2159,0.1265
O10,2649,1172,-166,0.2522,0.2180,-0.0778
H11,872,2431,-2658,-0.1363,-0.4004,0.0166
H12,11761,-3766,-14492,-0.0591,-0.3347,-0.1167
H13,-1567,1840,3160,0.0203,-0.1281,-0.1604
H14,197,1677,854,-0.1384,-0.0271,0.1287
H15,-300,274,1547,0.0673,0.1194,-0.1814
H16,1003,-131,575,-0.0487,0.2251,-0.1007
H17,368,-25,1648,0.2279,0.2298,0.1676
H18,1984,764,462,0.0474,0.1749,0.1572